## Computed conformers of O=CC[C@@H](CF)C[SiH3] (isolated molecules, atoms numbered as in the SMILES, hydrogens last, ±0.1 kcal/mol)

conformer: shape | relative energy (kcal/mol)
1: O1-C2-C3-C4 4°; C2-C3-C4-C5 71°; C3-C4-C5-F6 62°; C3-C4-C7-Si8 72° | 0.00
2: O1-C2-C3-C4 3°; C2-C3-C4-C5 70°; C3-C4-C5-F6 65°; C3-C4-C7-Si8 175° | 0.04
3: O1-C2-C3-C4 4°; C2-C3-C4-C5 -68°; C3-C4-C5-F6 -57°; C3-C4-C7-Si8 53° | 0.15
4: O1-C2-C3-C4 -7°; C2-C3-C4-C5 164°; C3-C4-C5-F6 58°; C3-C4-C7-Si8 -68° | 0.66
5: O1-C2-C3-C4 3°; C2-C3-C4-C5 71°; C3-C4-C5-F6 -177°; C3-C4-C7-Si8 74° | 0.73